Tautomeric equilibria (calculated, isolated molecules, 298.15 K, ±0.4 kcal/mol)

tautomer A	tautomer B	ΔH (A to B) (kcal/mol)	ΔG (A to B) (kcal/mol)
CC(O)=NCC=NCN	CC(=O)NCC=NCN	-12.8	-14.1
C=C(O)NCC=NCN	CC(=O)NCC=NCN	-26.5	-27.4